**Computed dissociation curves (gas phase, molecules kept rigid in the shapes that they have in contact, zero with the same shapes far apart, machine-learned potential, ±0.1 kcal/mol)**

CC#N (acetonitrile) and CC(C)C (isobutane), C···C:

distance (Å): energy (kcal/mol)
- 3.19: -1.0
- 3.39: -2.0
- 3.59: -2.2
- 3.79: -2.1
- 3.99: -1.8
- 4.29: -1.4
- 4.59: -1.0
- 5.09: -0.6
- 5.59: -0.3
- 6.59: -0.1
- 7.59: -0.1
- 9.59: 0.0

SCS and C#N (hydrogen cyanide), S···H:

- 2.30: -1.8
- 2.50: -3.1
- 2.70: -3.4
- 2.90: -3.2
- 3.10: -2.8
- 3.40: -2.2
- 3.70: -1.7
- 4.20: -1.0
- 4.70: -0.6
- 5.70: -0.2
- 6.70: -0.1
- 8.70: 0.0